**Computed electron affinities of radicals (isolated molecules, 298.15 K, ±0.6 kcal/mol)**

radical,anion,electron affinity (kcal/mol)
[CH2]S(=O)(=O)c1cccc(C(=O)CC(N)=O)c1,[CH2-]S(=O)(=O)c1cccc(C(=O)CC(N)=O)c1,62.4
[CH2]S(=O)(=O)c1cccc(C(=O)CC(F)(F)F)c1,[CH2-]S(=O)(=O)c1cccc(C(=O)CC(F)(F)F)c1,64.4
[CH2]S(=O)(=O)c1cccc(C(=O)CC(=O)O)c1,[CH2-]S(=O)(=O)c1cccc(C(=O)CC(=O)O)c1,66.5
CS(=O)(=O)c1cccc(C(=O)[CH]C(F)(F)F)c1,CS(=O)(=O)c1cccc(C(=O)[CH-]C(F)(F)F)c1,75.9
CS(=O)(=O)c1cccc(C(=O)[CH]C(N)=O)c1,CS(=O)(=O)c1cccc(C(=O)[CH-]C(N)=O)c1,77.1
CS(=O)(=O)c1cccc(C(=O)[CH]C(=O)O)c1,CS(=O)(=O)c1cccc(C(=O)[CH-]C(=O)O)c1,85.8
CS(=O)(=O)c1cccc(C(=O)CC([NH])=O)c1,CS(=O)(=O)c1cccc(C(=O)CC([NH-])=O)c1,87.2
CS(=O)(=O)c1cccc(C(=O)CC([O])=O)c1,CS(=O)(=O)c1cccc(C(=O)CC(=O)[O-])c1,100.0